# Reaction thermochemistry, calculated (isolated molecules, 298.15 K, from a machine-learned potential, ±0.6 kcal/mol)

{"reaction": "COC(=O)CC(=O)CCO + methane (C) ⇌ CCC(=O)OC + O=CCCO", "heat_of_reaction_kcal_per_mol": 7.6, "gibbs_energy_of_reaction_kcal_per_mol": 5.2, "log10_k": -3.8}
{"reaction": "COC(=O)CC(=O)CF + methane (C) ⇌ CCC(=O)OC + O=CCF", "heat_of_reaction_kcal_per_mol": 8.4, "gibbs_energy_of_reaction_kcal_per_mol": 5.7, "log10_k": -4.2}
{"reaction": "COC(=O)CC(=O)CN + water (O) ⇌ methanol (CO) + NCC(=O)CC(=O)O", "heat_of_reaction_kcal_per_mol": 5.1, "gibbs_energy_of_reaction_kcal_per_mol": 4.5, "log10_k": -3.3}
{"reaction": "COC(=O)CC(=O)CN(C)C + water (O) ⇌ COC(=O)CC(O)(O)CN(C)C", "heat_of_reaction_kcal_per_mol": -9.5, "gibbs_energy_of_reaction_kcal_per_mol": 2.7, "log10_k": -2.0}